# Conformers of CO/C=C\C=C\B(O)O (computed, isolated molecules, atoms numbered as in the SMILES, hydrogens last, ±0.4 kJ/mol)

| conformer | shape | relative energy (kJ/mol) |
| --- | --- | --- |
| 1 | C1-O2-C3-C4 -173°; C3-C4-C5-C6 180°; C5-C6-B7-O8 178°; C6-B7-O8-H17 -180°; C6-B7-O9-H18 -1° | 0.00 |
| 2 | C1-O2-C3-C4 -174°; C3-C4-C5-C6 -180°; C5-C6-B7-O8 179°; C6-B7-O8-H17 0°; C6-B7-O9-H18 180° | 0.40 |
| 3 | C1-O2-C3-C4 179°; C3-C4-C5-C6 0°; C5-C6-B7-O8 -179°; C6-B7-O8-H17 0°; C6-B7-O9-H18 -180° | 8.10 |